Bonds broken and formed (computed, gas phase, 298.15 K, bond dissociation enthalpies in kJ/mol, ±2 kJ/mol)

N#CCCC=NO + CCl -> C + N#CC(Cl)CC=NO: ΔH 5 kJ/mol
  broken: H-C in N#CCCC=NO 394, C-Cl in CCl 350
  formed: H-C in C 438, C-Cl in N#CC(Cl)CC=NO 301